## Calculated proton affinities (gas phase, 298.15 K, machine-learned potential, ±2 kJ/mol)

### COc1ccc(N)nn1

ion formed	atom	proton affinity (kJ/mol)
COc1ccc(N)[nH+]n1	N	960.3
COc1ccc(N)n[nH+]1	N	950.5
COc1ccc([NH3+])nn1	N	862.3
C[OH+]c1ccc(N)nn1	O	779.0

### CS(=O)C1C=CC=C1

ion formed	atom	proton affinity (kJ/mol)
CS(=[OH+])C1C=CC=C1	O	900.3

### OCC1CCCC(C(F)(F)F)C1

ion formed	atom	proton affinity (kJ/mol)
[OH2+]CC1CCCC(C(F)(F)F)C1	O	776.9

### O=C(Br)Cc1ccco1

ion formed	atom	proton affinity (kJ/mol)
[OH+]=C(Br)Cc1ccco1	O	777.8

### CS(=O)C(=O)CC(=O)CN

ion formed	atom	proton affinity (kJ/mol)
CS(=O)C(=O)CC(=O)C[NH3+]	N	938.4
CS(=[OH+])C(=O)CC(=O)CN	O	892.6

### COC(=O)CC1CCCCCC1

ion formed	atom	proton affinity (kJ/mol)
COC(=[OH+])CC1CCCCCC1	O	848.3

### CC(=O)OCCc1ccc([N+](=O)[O-])cc1

ion formed	atom	proton affinity (kJ/mol)
CC(=[OH+])OCCc1ccc([N+](=O)[O-])cc1	O	824.2
CC(=O)[OH+]CCc1ccc([N+](=O)[O-])cc1	O	752.6